**Computed conformers (gas phase, atoms numbered as in the SMILES, hydrogens last, machine-learned potential, ±0.4 kJ/mol)**

CS[C@H](CC(C)=O)[C@@]1(CC=O)O[C@@]1(N)O:

conformer,shape,relative energy (kJ/mol)
1,C1-S2-C3-C4 -148°; S2-C3-C4-C5 153°; C3-C4-C5-C6 161°; S2-C3-C8-C9 32°; C3-C8-C9-C10 -83°; hydrogen bond O15-H···O7 1.94 Å,0.0
2,C1-S2-C3-C4 55°; S2-C3-C4-C5 157°; C3-C4-C5-C6 169°; S2-C3-C8-C9 -62°; C3-C8-C9-C10 127°; hydrogen bond N14-H···O11 2.21 Å,3.4
3,C1-S2-C3-C4 -52°; S2-C3-C4-C5 95°; C3-C4-C5-C6 -168°; S2-C3-C8-C9 -141°; C3-C8-C9-C10 -85°,5.4
4,C1-S2-C3-C4 -93°; S2-C3-C4-C5 176°; C3-C4-C5-C6 169°; S2-C3-C8-C9 -89°; C3-C8-C9-C10 57°,8.1
5,C1-S2-C3-C4 41°; S2-C3-C4-C5 54°; C3-C4-C5-C6 56°; S2-C3-C8-C9 65°; C3-C8-C9-C10 140°; hydrogen bond N14-H···O11 2.18 Å,9.5

CC(=O)C[C@](N)(O)C#N:

conformer,shape,relative energy (kJ/mol)
1,C1-C2-C4-C5 158°; C2-C4-C5-N6 179°; C4-C5-N6-H15 -68°; C4-C5-O7-H17 -51°; hydrogen bond O7-H···O3 1.91 Å,0.0
2,C1-C2-C4-C5 -141°; C2-C4-C5-N6 63°; C4-C5-N6-H15 -172°; C4-C5-O7-H17 45°; hydrogen bond O7-H···O3 1.87 Å,7.0
3,C1-C2-C4-C5 -155°; C2-C4-C5-N6 -64°; C4-C5-N6-H15 52°; C4-C5-O7-H17 84°; hydrogen bond N6-H···O3 2.09 Å,7.7
4,C1-C2-C4-C5 116°; C2-C4-C5-N6 70°; C4-C5-N6-H15 -178°; C4-C5-O7-H17 -179°; hydrogen bond N6-H···O3 2.15 Å,10.7
5,C1-C2-C4-C5 -168°; C2-C4-C5-N6 -60°; C4-C5-N6-H15 -53°; C4-C5-O7-H17 172°; hydrogen bond N6-H···O3 2.27 Å,11.4

CC(=O)OC[C@H](CN)OC(C)=O:

conformer,shape,relative energy (kJ/mol)
1,C1-C2-O4-C5 -173°; C2-O4-C5-C6 77°; O4-C5-C6-C7 179°; C5-C6-C7-N8 180°; C6-C7-N8-H21 57°,0.0
2,C1-C2-O4-C5 -179°; C2-O4-C5-C6 -101°; O4-C5-C6-C7 60°; C5-C6-C7-N8 65°; C6-C7-N8-H21 56°; hydrogen bond N8-H···O3 2.21 Å,2.5
3,C1-C2-O4-C5 180°; C2-O4-C5-C6 95°; O4-C5-C6-C7 58°; C5-C6-C7-N8 -71°; C6-C7-N8-H21 -59°,7.1
4,C1-C2-O4-C5 179°; C2-O4-C5-C6 178°; O4-C5-C6-C7 -66°; C5-C6-C7-N8 178°; C6-C7-N8-H21 -174°,7.6
5,C1-C2-O4-C5 -179°; C2-O4-C5-C6 83°; O4-C5-C6-C7 -171°; C5-C6-C7-N8 76°; C6-C7-N8-H21 59°,8.3

CC(=O)[C@@H]1CC[C@H](B(O)O)CC1:

conformer,shape,relative energy (kJ/mol)
1,C1-C2-C4-C5 -161°; C6-C7-B8-O9 176°; C7-B8-O9-H22 179°; C7-B8-O10-H23 -1°; C2 on C4 axial; B8 on C7 equatorial,0.0
2,C1-C2-C4-C5 -162°; C6-C7-B8-O9 170°; C7-B8-O9-H22 179°; C7-B8-O10-H23 0°; C2 on C4 axial; B8 on C7 equatorial,0.1
3,C1-C2-C4-C5 -163°; C6-C7-B8-O9 162°; C7-B8-O9-H22 -3°; C7-B8-O10-H23 2°; C2 on C4 axial; B8 on C7 equatorial,10.5
4,C1-C2-C4-C5 -152°; C6-C7-B8-O9 -127°; C7-B8-O9-H22 -180°; C7-B8-O10-H23 -1°,21.1

C#C[C@H]1Cc2ncc(C(F)F)nc2C1:

conformer,shape,relative energy (kJ/mol)
1,C7-C8-C9-F10 -60°,0.0
2,C7-C8-C9-F10 54°,1.8

C(=N/[C@H]1CCCCS1)/c1ccc2c(c1)SCO2:

conformer,shape,relative energy (kJ/mol)
1,C1-N2-C3-C4 137°; N2-C1-C9-C10 -141°; N2 on C3 axial,0.0
2,C1-N2-C3-C4 135°; N2-C1-C9-C10 -138°; N2 on C3 axial,0.1
3,C1-N2-C3-C4 114°; N2-C1-C9-C10 -45°; N2 on C3 axial,5.4